# Conformers (computed, isolated molecules, atoms numbered as in the SMILES, hydrogens last, from a machine-learned potential, ±0.004 eV)

## C=C[C@@H](O/C=C/Cc1ccccc1)C1CC1

conformer: shape, ΔE (eV)
- 1: C1-C2-C3-O4 -6°; C2-C3-O4-C5 -82°; C3-O4-C5-C6 8°; C5-C6-C7-C8 118°; C6-C7-C8-C9 -57°, 0.000
- 2: C1-C2-C3-O4 134°; C2-C3-O4-C5 -79°; C3-O4-C5-C6 3°; C5-C6-C7-C8 118°; C6-C7-C8-C9 -59°, 0.013
- 3: C1-C2-C3-O4 144°; C2-C3-O4-C5 -75°; C3-O4-C5-C6 2°; C5-C6-C7-C8 118°; C6-C7-C8-C9 -59°, 0.031
- 4: C1-C2-C3-O4 3°; C2-C3-O4-C5 -149°; C3-O4-C5-C6 -10°; C5-C6-C7-C8 116°; C6-C7-C8-C9 114°, 0.054

## C=C[C@@H](O/C=C\Cc1ccccc1)C1CC1

- 1: C1-C2-C3-O4 123°; C2-C3-O4-C5 -71°; C3-O4-C5-C6 -171°; C5-C6-C7-C8 -101°; C6-C7-C8-C9 55°, 0.000
- 2: C1-C2-C3-O4 122°; C2-C3-O4-C5 -73°; C3-O4-C5-C6 162°; C5-C6-C7-C8 100°; C6-C7-C8-C9 111°, 0.001
- 3: C1-C2-C3-O4 -137°; C2-C3-O4-C5 65°; C3-O4-C5-C6 162°; C5-C6-C7-C8 -105°; C6-C7-C8-C9 -123°, 0.022
- 4: C1-C2-C3-O4 -5°; C2-C3-O4-C5 -162°; C3-O4-C5-C6 -158°; C5-C6-C7-C8 103°; C6-C7-C8-C9 -66°, 0.037
- 5: C1-C2-C3-O4 5°; C2-C3-O4-C5 74°; C3-O4-C5-C6 -179°; C5-C6-C7-C8 125°; C6-C7-C8-C9 132°, 0.070

## O=C(O)c1cccc(C(=O)Cc2nnc(O)s2)c1

- 1: O1-C2-O3-H19 0°; O1-C2-C4-C5 0°; C7-C8-C9-O10 174°; C8-C9-C11-C12 78°; C9-C11-C12-N13 -116°, 0.000
- 2: O1-C2-O3-H19 1°; O1-C2-C4-C5 1°; C7-C8-C9-O10 -5°; C8-C9-C11-C12 77°; C9-C11-C12-N13 -119°, 0.001
- 3: O1-C2-O3-H19 1°; O1-C2-C4-C5 0°; C7-C8-C9-O10 -6°; C8-C9-C11-C12 79°; C9-C11-C12-N13 -116°, 0.002
- 4: O1-C2-O3-H19 0°; O1-C2-C4-C5 179°; C7-C8-C9-O10 -175°; C8-C9-C11-C12 -77°; C9-C11-C12-N13 116°, 0.016